Reaction enthalpies from bond strengths (calculated, isolated molecules, 298.15 K, bond dissociation enthalpies in kcal/mol, machine-learned potential, ±0.5 kcal/mol)

CCOCC(N)=O + hydrogen bromide (Br) -> NBr + CCOCC=O; broken N-C in CCOCC(N)=O 100.9, Br-H in hydrogen bromide (Br) 87.2; formed N-Br in NBr 52.1, C-H in CCOCC=O 88.8; ΔH 188.1 - 140.9 = 47.2 kcal/mol